Reaction enthalpies from bond strengths, calculated (isolated molecules, 298.15 K, bond dissociation enthalpies in kJ/mol, ±2 kJ/mol)

CN(C)N1CC([N+](=O)[O-])CC1=O + chlorine, ClCl → hydrogen chloride, Cl + CN(C)N1CC(Cl)([N+](=O)[O-])CC1=O
Broken: H-C in CN(C)N1CC([N+](=O)[O-])CC1=O 391.3, Cl-Cl in chlorine, ClCl 242.0
Formed: H-Cl in hydrogen chloride, Cl 431.1, C-Cl in CN(C)N1CC(Cl)([N+](=O)[O-])CC1=O 306.1
ΔH = 633.3 - 737.2 = -103.9 kJ/mol

CN1CC(Br)CC1=O + hydrogen chloride, Cl → O=C1CC(Br)CN1CCl + hydrogen, [H][H]
Broken: C-H in CN1CC(Br)CC1=O 390.9, Cl-H in hydrogen chloride, Cl 431.1
Formed: C-Cl in O=C1CC(Br)CN1CCl 327.7, H-H in hydrogen, [H][H] 435.4
ΔH = 822.0 - 763.1 = 58.9 kJ/mol

CN1CC(C(N)=O)CC1=O + hydrogen, [H][H] → CN1CCCC1=O + formamide, NC=O
Broken: C-C in CN1CC(C(N)=O)CC1=O 354.0, H-H in hydrogen, [H][H] 435.4
Formed: C-H in CN1CCCC1=O 409.9, C-H in formamide, NC=O 392.6
ΔH = 789.4 - 802.5 = -13.1 kJ/mol

CN1CC(C=O)CC1=O + hydrogen, [H][H] → O=CC1CNC(=O)C1 + methane, C
Broken: N-C in CN1CC(C=O)CC1=O 396.6, H-H in hydrogen, [H][H] 435.4
Formed: N-H in O=CC1CNC(=O)C1 454.3, C-H in methane, C 438.0
ΔH = 832.0 - 892.3 = -60.3 kJ/mol